**Calculated isomers (isolated molecules, 298.15 K, ±1.3 kJ/mol)**

C11H14N6O3:

isomer,relative enthalpy (kJ/mol)
COc1nnn([C@H](C(C)=O)[C@@H](C)c2nc[nH]n2)c1C=O,1
COc1nnn([C@H](C(C)=O)[C@H](C)c2nc[nH]n2)c1C=O,0

C6H14NOP:

isomer,relative enthalpy (kJ/mol)
COC[C@H]1N[C@@H]1P(C)C,179
CN(C)[C@H]1O[C@@H]1P(C)C,172
COC[C@H]1C[N@]1P(C)C,163
CP(C)[C@H]1N[C@@H]1CCO,129
CN(/C=C\O)CP(C)C,124
COCC(=N)CP(C)C,96
CN(/C=C/P(C)C)CO,95
CN(C)CC(=O)P(C)C,86
CP(C)C(=N)CCCO,69
CP(C)/C=C(/O)CCN,50
CC(=O)C[C@H](N)P(C)C,21
CN(C)C(=O)CP(C)C,0

C10H19F3N4O4:

isomer,relative enthalpy (kJ/mol)
CNC[C@]12CCO[C@](N)(NO)[C@]1(C(F)(F)F)OC[C@H]2NO,70
CNC[C@]12CCO[C@@](N)(NO)[C@]1(C(F)(F)F)OC[C@H]2NO,52
CNC[C@]12CCO[C@](N)(NO)[C@]1(C(F)(F)F)OC[C@@H]2NO,35
CNC[C@]12CCO[C@](N)(NO)[C@@]1(C(F)(F)F)OC[C@@H]2NO,0